Enthalpies of isomers, calculated (gas phase, 298.15 K)

C6H7NO2 (±0.4 kcal/mol)

isomer: ΔH relative to the lowest isomer listed (kcal/mol)
C#CCC/C(C=O)=N\O: 51.5
COCC(=C=O)CC#N: 12.0
C=C[C@@H]1C(=O)N[C@H]1C=O: 0.0

C9H12O3S (±0.2 kcal/mol)

C[S@@](=O)C[C@@H](CC=O)c1ccco1: 0.9
C[S@@](=O)C[C@H](CC=O)c1ccco1: 0.0

C6H10O3 (±0.19 kcal/mol)

OCCO/C=C/[C@@H]1CO1: 0.5
OCCO/C=C\[C@@H]1CO1: 0.0

C12H24S (±0.6 kcal/mol)

CSC1(C(C)(C)CC(C)(C)C)CC1: 21.6
CC(C)[C@@H]1CCC[C@@H](CCS)CC1: 0.0

C10H12N2O5 (±0.7 kcal/mol)

NC(=O)COCOCc1ccc([N+](=O)[O-])cc1: 50.4
COCN[C@@H](C(=O)O)c1ccc([N+](=O)[O-])cc1: 47.8
COC[C@@H](Nc1ccc([N+](=O)[O-])cc1)C(=O)O: 45.6
CC(=O)O[C@@](N)(O)Cc1ccc([N+](=O)[O-])cc1: 23.8
N[C@@](O)(CC(=O)O)Cc1ccc([N+](=O)[O-])cc1: 21.4
NCc1cc(C(=O)OCNO)ccc1C(=O)O: 0.0

C12H8N4S (±0.7 kcal/mol)

c1cc(Sc2nccnn2)c2ccncc2c1: 16.1
C(=N\c1ncc2csnc2n1)/c1ccccc1: 0.0

C16H21F2NO4S (±0.3 kcal/mol)

C[C@@H]1SCOC[C@@H](C(=O)Oc2cccnc2)C[C@@H]1[C@H](CO)C(F)F: 2.5
C[C@@H]1SCOC[C@@H](C(=O)Oc2cccnc2)C[C@H]1[C@H](CO)C(F)F: 0.7
C[C@@H]1SCOC[C@@H](C(=O)Oc2cccnc2)C[C@@H]1[C@@H](CO)C(F)F: 0.4
C[C@@H]1SCOC[C@H](C(=O)Oc2cccnc2)C[C@@H]1[C@H](CO)C(F)F: 0.0

C16H29N3O2S (±0.9 kcal/mol)

CN[C@@]1(CSc2oncc2CCOC(C)(C)C)CCCNC1: 14.8
CO[C@@H]1CC[C@]2(SC)NCC[C@@H](CCO)C[C@@H]2[C@H]1NCC#N: 0.0